## Enthalpies of homolysis (computed, isolated molecules, 298.15 K, ±2 kJ/mol)

### OCCC1CCO1

bond	radicals formed	enthalpy of homolysis (kJ/mol)
C-O	[OH] (hydroxyl radical) + [CH2]CC1CCO1	402
C-C	[CH2]O + [CH2]C1CCO1	370
C-C	[CH2]CO + [CH]1CCO1	378
O-H	[O]CCC1CCO1 + [H] (hydrogen atom)	445
C-H	O[CH]CC1CCO1 + [H] (hydrogen atom)	388
C-H	OC[CH]C1CCO1 + [H] (hydrogen atom)	417
C-H	OCC[C]1CCO1 + [H] (hydrogen atom)	397
C-H	OCCC1[CH]CO1 + [H] (hydrogen atom)	426
C-H	OCCC1C[CH]O1 + [H] (hydrogen atom)	401

### O=C(OCC1CC1)c1cccc(Cl)c1

bond	radicals formed	enthalpy of homolysis (kJ/mol)
C-O	O=[C]c1cccc(Cl)c1 + [O]CC1CC1	421
C-O	[O]C(=O)c1cccc(Cl)c1 + [CH2]C1CC1	368
C-C	[CH2]OC(=O)c1cccc(Cl)c1 + [CH]1CC1	414
C-C	O=[C]OCC1CC1 + Clc1c[c]ccc1	448
C-Cl	O=C(OCC1CC1)c1c[c]ccc1 + [Cl] (chlorine atom)	405
C-H	O=C(O[CH]C1CC1)c1cccc(Cl)c1 + [H] (hydrogen atom)	401
C-H	O=C(OC[C]1CC1)c1cccc(Cl)c1 + [H] (hydrogen atom)	449
C-H	O=C(OCC1[CH]C1)c1cccc(Cl)c1 + [H] (hydrogen atom)	456
C-H	O=C(OCC1CC1)c1[c]ccc(Cl)c1 + [H] (hydrogen atom)	479
C-H	O=C(OCC1CC1)c1c[c]cc(Cl)c1 + [H] (hydrogen atom)	473
C-H	O=C(OCC1CC1)c1cc[c]c(Cl)c1 + [H] (hydrogen atom)	479
C-H	O=C(OCC1CC1)c1[c]c(Cl)ccc1 + [H] (hydrogen atom)	483

### FC(F)N1CCCO1

bond	radicals formed	enthalpy of homolysis (kJ/mol)
C-F	[F] (fluorine atom) + F[CH]N1CCCO1	506
C-N	F[CH]F + C1C[N]OC1	314
C-H	F[C](F)N1CCCO1 + [H] (hydrogen atom)	427
C-H	FC(F)N1[CH]CCO1 + [H] (hydrogen atom)	403
C-H	FC(F)N1C[CH]CO1 + [H] (hydrogen atom)	416
C-H	FC(F)N1CC[CH]O1 + [H] (hydrogen atom)	400

### COc1cccc(C(=O)OCO)c1

bond	radicals formed	enthalpy of homolysis (kJ/mol)
C-O	[CH3] (methyl radical) + [O]c1cccc(C(=O)OCO)c1	280
C-O	C[O] (methoxy radical) + O=C(OCO)c1c[c]ccc1	429
C-C	COc1c[c]ccc1 + O=[C]OCO	456
C-O	COc1cccc([C]=O)c1 + [O]CO	416
C-O	COc1cccc(C([O])=O)c1 + [CH2]O	389
C-O	[CH2]OC(=O)c1cccc(OC)c1 + [OH] (hydroxyl radical)	420
C-H	[CH2]Oc1cccc(C(=O)OCO)c1 + [H] (hydrogen atom)	411
C-H	COc1[c]ccc(C(=O)OCO)c1 + [H] (hydrogen atom)	474
C-H	COc1c[c]cc(C(=O)OCO)c1 + [H] (hydrogen atom)	473
C-H	COc1cc[c]c(C(=O)OCO)c1 + [H] (hydrogen atom)	480
C-H	COc1cccc(C(=O)O[CH]O)c1 + [H] (hydrogen atom)	409
O-H	COc1cccc(C(=O)OC[O])c1 + [H] (hydrogen atom)	450
C-H	COc1[c]c(C(=O)OCO)ccc1 + [H] (hydrogen atom)	477

### C=CS(=O)(=O)CCC(=O)O

bond	radicals formed	enthalpy of homolysis (kJ/mol)
C-S	[CH]=C (vinyl radical) + O=C(O)CC[S](=O)=O	333
C-S	C=C[S](=O)=O + [CH2]CC(=O)O	299
C-C	[CH2]S(=O)(=O)C=C + [CH2]C(=O)O	371
C-C	[CH2]CS(=O)(=O)C=C + O=[C]O	385
C-O	C=CS(=O)(=O)CC[C]=O + [OH] (hydroxyl radical)	459
C-H	[CH]=CS(=O)(=O)CCC(=O)O + [H] (hydrogen atom)	464
C-H	C=[C]S(=O)(=O)CCC(=O)O + [H] (hydrogen atom)	467
C-H	C=CS(=O)(=O)[CH]CC(=O)O + [H] (hydrogen atom)	420
C-H	C=CS(=O)(=O)C[CH]C(=O)O + [H] (hydrogen atom)	394
O-H	C=CS(=O)(=O)CCC([O])=O + [H] (hydrogen atom)	462

### CNC(=O)NCCl

bond	radicals formed	enthalpy of homolysis (kJ/mol)
C-N	[CH3] (methyl radical) + [NH]C(=O)NCCl	381
C-N	C[NH] + O=[C]NCCl	402
C-N	CN[C]=O + [NH]CCl	394
C-N	CNC([NH])=O + [CH2]Cl	377
C-Cl	[CH2]NC(=O)NC + [Cl] (chlorine atom)	332
C-H	[CH2]NC(=O)NCCl + [H] (hydrogen atom)	395
N-H	C[N]C(=O)NCCl + [H] (hydrogen atom)	429
N-H	CNC(=O)[N]CCl + [H] (hydrogen atom)	437
C-H	CNC(=O)N[CH]Cl + [H] (hydrogen atom)	401